**Calculated enthalpies of homolysis (isolated molecules, 298.15 K, ±2 kJ/mol)**

CC(=O)NC1CCC(C(C)C)C1

bond  radicals formed                  enthalpy of homolysis (kJ/mol)
N-H   CC(=O)[N]C1CCC(C(C)C)C1 + [H]    445.4
C-H   [CH2]C(C)C1CCC(NC(C)=O)C1 + [H]  427.0
C-H   [CH2]C(=O)NC1CCC(C(C)C)C1 + [H]  413.0
C-H   C[C](C)C1CCC(NC(C)=O)C1 + [H]    408.7
C-H   CC(=O)NC1[CH]C(C(C)C)CC1 + [H]   406.0
C-H   CC(=O)NC1C[CH]C(C(C)C)C1 + [H]   404.9
C-H   CC(=O)NC1[CH]CC(C(C)C)C1 + [H]   403.9
C-N   C[C]=O + CC(C)C1CCC([NH])C1      402.4
C-H   CC(=O)NC1CC[C](C(C)C)C1 + [H]    398.1
C-N   CC([NH])=O + CC(C)C1C[CH]CC1     390.4
C-H   CC(=O)N[C]1CCC(C(C)C)C1 + [H]    384.9
C-C   C[CH]C1CCC(NC(C)=O)C1 + [CH3]    370.3
C-C   [CH3] + CC(C)C1CCC(N[C]=O)C1     368.4
C-C   CC(=O)NC1C[CH]CC1 + C[CH]C       352.4

C#Cc1cnc(Br)cn1

bond  radicals formed          enthalpy of homolysis (kJ/mol)
C-C   [C]#C + Brc1cn[c]cn1     560.9
C-H   [C]#Cc1cnc(Br)cn1 + [H]  560.6
C-H   C#Cc1[c]nc(Br)cn1 + [H]  456.5
C-H   C#Cc1cnc(Br)[c]n1 + [H]  454.7
C-Br  C#Cc1cn[c]cn1 + [Br]     323.7

CCCC(=O)NCCN

bond  radicals formed          enthalpy of homolysis (kJ/mol)
N-H   CCCC(=O)[N]CCN + [H]     451.1
C-H   [CH2]CCC(=O)NCCN + [H]   425.0
N-H   CCCC(=O)NCC[NH] + [H]    418.4
C-H   C[CH]CC(=O)NCCN + [H]    413.8
C-N   CCCC([NH])=O + [CH2]CN   409.6
C-N   CCC[C]=O + [NH]CCN       405.9
C-H   CC[CH]C(=O)NCCN + [H]    399.3
C-H   CCCC(=O)N[CH]CN + [H]    385.4
C-H   CCCC(=O)NC[CH]N + [H]    381.7
C-C   [CH3] + [CH2]CC(=O)NCCN  376.2
C-N   [CH2]CNC(=O)CCC + [NH2]  367.4
C-C   [CH2]CC + NCCN[C]=O      366.6
C-C   [CH2]C + [CH2]C(=O)NCCN  358.6
C-C   [CH2]NC(=O)CCC + [CH2]N  325.0

O=C1CC(F)CCN1S

bond  radicals formed          enthalpy of homolysis (kJ/mol)
C-F   O=C1C[CH]CCN1S + [F]     478.1
C-H   O=C1CC(F)[CH]CN1S + [H]  424.6
C-H   O=C1C[C](F)CCN1S + [H]   415.6
C-H   O=C1[CH]C(F)CCN1S + [H]  400.2
C-H   O=C1CC(F)C[CH]N1S + [H]  387.6
S-H   O=C1CC(F)CCN1[S] + [H]   317.6
N-S   O=C1CC(F)CC[N]1 + [SH]   288.2